Tautomeric equilibria (computed, isolated molecules, 298.15 K, ±0.018 to 0.04 eV)

tautomer A: tautomer B, ΔH (A to B) (eV), ΔG (A to B) (eV)
Cc1cc(COC2CCCSC2)c(C#Cc2ccnnc2)c(N)n1: CC1=NC(=N)C(C#Cc2ccnnc2)C(COC2CCCSC2)=C1, 1.461, 1.442
Cc1cc(COC2CCCSC2)c(C#Cc2ccnnc2)c(N)n1: C=C1C=C(COC2CCCSC2)C(C#Cc2ccnnc2)C(=N)N1, 1.430, 1.457
Cc1cc(COC2CCCSC2)c(C#Cc2ccnnc2)c(N)n1: C=C1C=C(COC2CCCSC2)C(C#Cc2ccnnc2)C(N)=N1, 1.317, 1.347
Cc1cc(COC2CCCSC2)c(C#Cc2ccnnc2)c(N)n1: Cc1cc(COC2CCCSC2)c(C#Cc2ccnnc2)c(=N)[nH]1, 0.628, 0.641
COC(=O)CCc1cccc(S)c1: COC(=O)C=CC1=CC(=S)CCC1, 0.996, 1.000
COC(=O)CCc1cccc(S)c1: COC(O)=CCC1=CC(=S)C=CC1, 1.953, 1.960
COC(=O)CCc1cccc(S)c1: COC(=O)CC=C1C=CC=C(S)C1, 1.220, 1.193
COC(=O)CCc1cccc(S)c1: COC(O)=CC=C1C=CCC(=S)C1, 2.170, 2.175
CC(=O)C(C=O)NC(=O)c1ccccc1: C=C(O)C(C=O)N=C(O)c1ccccc1, 0.999, 1.031
CC(=O)C(C=O)NC(=O)c1ccccc1: CC(=O)C(C=O)N=C(O)c1ccccc1, 0.585, 0.594
CC(=O)C(C=O)NC(=O)c1ccccc1: CC(=O)C(=CO)N=C(O)c1ccccc1, 0.270, 0.309
CC(=O)C(C=O)NC(=O)c1ccccc1: CC(O)=C(C=O)N=C(O)c1ccccc1, 0.260, 0.296
CC(=O)OCOC(=O)C(O)[N+](=O)[O-]: CC(=O)OCOC(O)=C(O)[N+](=O)[O-], 0.659, 0.676
CC(=O)OCOC(=O)C(O)[N+](=O)[O-]: C=C(O)OCOC(=O)C(O)=[N+]([O-])O, 1.534, 1.548
CC(=O)OCOC(=O)C(O)[N+](=O)[O-]: C=C(O)OCOC(=O)C(O)[N+](=O)[O-], 1.127, 1.123
CC(=O)OCOC(=O)C(O)[N+](=O)[O-]: C=C(O)OCOC(O)C(=O)[N+](=O)[O-], 1.810, 1.847
C=Cc1cc(CC)n[nH]1: C=Cc1cc(CC)[nH]n1, -0.010, -0.002
C=Cc1cc(CC)n[nH]1: CC=C1C=C(CC)N=N1, 0.798, 0.800
CC(NC(=O)c1ccccc1)C1CC1: CC(N=C(O)c1ccccc1)C1CC1, 0.604, 0.617
CN(C)c1ccnc(S)c1: CN(C)c1cc[nH]c(=S)c1, 0.008, 0.009
CC(=O)NCC=NCNC(C)=O: CC(=O)NCC=NCN=C(C)O, 0.542, 0.580
CC(=O)NCC=NCNC(C)=O: CC(=O)NCN=CCN=C(C)O, 0.658, 0.692
CC(=O)NCC=NCNC(C)=O: C=C(O)NCN=CCN=C(C)O, 1.600, 1.683
CC(=O)NCC=NCNC(C)=O: C=C(O)NCC=NCN=C(C)O, 1.612, 1.679
N#CC1CCC(=O)C(S)C1: N#CC1CC=C(O)C(S)C1, 0.349, 0.359
N#CC1CCC(=O)C(S)C1: N#CC1CCC(O)C(=S)C1, 0.371, 0.388
N#CC1CCC(=O)C(S)C1: N#CC1C=C(S)C(O)CC1, 0.515, 0.512
N#CC1CCC(=O)C(S)C1: N#CC1CCC(O)=C(S)C1, 0.154, 0.161
Nc1ccncc1C1CC1: N=c1cc[nH]cc1C1CC1, 0.688, 0.679
CS(=O)(=O)CNC(=O)Cc1ccccc1: CS(=O)(=O)CNC(O)=Cc1ccccc1, 0.975, 0.981
CS(=O)(=O)CNC(=O)Cc1ccccc1: CS(=O)(=O)CN=C(O)Cc1ccccc1, 0.528, 0.555
C=CC(OC(C)=O)OC(C)=O: C=CC(OC(=C)O)OC(C)=O, 1.055, 1.126
C=CC(OC(C)=O)OC(C)=O: C=CC(OC(=C)O)OC(=C)O, 2.322, 2.377